Calculated acidities (isolated molecules, 298.15 K, ±2 kJ/mol):

**C=CCNC(=O)NC**

ion formed: atom, deprotonation enthalpy (kJ/mol)
C=CC[N-]C(=O)NC: N, 1503
C=CCNC(=O)[N-]C: N, 1506

**CCCNC(=O)NC**

CCC[N-]C(=O)NC: N, 1513
CCCNC(=O)[N-]C: N, 1514

**CCCNC(=O)NCC**

CCC[N-]C(=O)NCC: N, 1508
CCCNC(=O)[N-]CC: N, 1511

**CCCNC(=O)NCF**

CCC[N-]C(=O)NCF: N, 1479
CCCNC(=O)[N-]CF: N, 1485

**CCCNC(=O)NCN**

CCCNC(=O)[N-]CN: N, 1495
CCC[N-]C(=O)NCN: N, 1495
CCCNC(=O)NC[NH-]: N, 1561

**CCNC(=O)NCC=O**

CCNC(=O)N[CH-]C=O: C, 1447
CCNC(=O)[N-]CC=O: N, 1475
CC[N-]C(=O)NCC=O: N, 1482

**CCNC(=O)NCN**

CCNC(=O)[N-]CN: N, 1496
CC[N-]C(=O)NCN: N, 1496
CCNC(=O)NC[NH-]: N, 1562

**CNC(=O)NCC(C)=O**

CNC(=O)N[CH-]C(C)=O: C, 1462
[CH2-]C(=O)CNC(=O)NC: C, 1472
CNC(=O)[N-]CC(C)=O: N, 1478
C[N-]C(=O)NCC(C)=O: N, 1488